Conformers, computed (gas phase, atoms numbered as in the SMILES, hydrogens last, from a machine-learned potential, ±0.004 eV)

**CCO[C@H](N)[C@]1(CC)CC[C@@]2(C=O)CC[C@@]2(O)C1**

conformer,shape,energy above the lowest (eV)
1,C1-C2-O3-C4 -176°; C2-O3-C4-N5 -71°; O3-C4-N5-H25 68°; O3-C4-C6-C7 -169°; C4-C6-C7-C8 -170°; hydrogen bond O17-H···O3 1.73 Å,0.000
2,C1-C2-O3-C4 -85°; C2-O3-C4-N5 -72°; O3-C4-N5-H25 -75°; O3-C4-C6-C7 179°; C4-C6-C7-C8 60°; hydrogen bond O17-H···O3 1.77 Å,0.049
3,C1-C2-O3-C4 -177°; C2-O3-C4-N5 -73°; O3-C4-N5-H25 78°; O3-C4-C6-C7 60°; C4-C6-C7-C8 73°; hydrogen bond O17-H···O13 1.96 Å,0.093
4,C1-C2-O3-C4 70°; C2-O3-C4-N5 -103°; O3-C4-N5-H25 60°; O3-C4-C6-C7 -167°; C4-C6-C7-C8 -169°; hydrogen bond O17-H···O3 1.73 Å,0.095
5,C1-C2-O3-C4 69°; C2-O3-C4-N5 -104°; O3-C4-N5-H25 70°; O3-C4-C6-C7 68°; C4-C6-C7-C8 -169°; hydrogen bond O17-H···O13 1.95 Å,0.111

**NCCOCC(N)=O**

conformer,shape,energy above the lowest (eV)
1,H9-N1-C2-C3 -158°; N1-C2-C3-O4 70°; C2-C3-O4-C5 -155°; C3-O4-C5-C6 82°; O4-C5-C6-N7 8°; hydrogen bond N7-H···N1 2.18 Å,0.000
2,H9-N1-C2-C3 -178°; N1-C2-C3-O4 -58°; C2-C3-O4-C5 -77°; C3-O4-C5-C6 105°; O4-C5-C6-N7 -3°; hydrogen bond N7-H···N1 2.11 Å,0.048
3,H9-N1-C2-C3 61°; N1-C2-C3-O4 -66°; C2-C3-O4-C5 174°; C3-O4-C5-C6 176°; O4-C5-C6-N7 -6°,0.050
4,H9-N1-C2-C3 64°; N1-C2-C3-O4 61°; C2-C3-O4-C5 179°; C3-O4-C5-C6 -82°; O4-C5-C6-N7 -17°,0.075
5,H9-N1-C2-C3 -60°; N1-C2-C3-O4 180°; C2-C3-O4-C5 178°; C3-O4-C5-C6 179°; O4-C5-C6-N7 -2°,0.095

18
NCCOCC(N)=O conformer 1, 0.000 eV
N 1.8452 -0.9725 0.0489
C 1.8960 0.4720 0.2937
C 0.5703 1.1060 -0.0574
O -0.3744 0.6893 0.9097
C -1.7045 0.7157 0.4498
C -2.1101 -0.5134 -0.3533
N -1.2116 -1.5182 -0.3633
O -3.1943 -0.5497 -0.9078
H 2.5457 -1.4505 0.5976
H 2.0564 -1.1687 -0.9209
H 2.6939 0.9752 -0.2601
H 2.0752 0.6353 1.3553
H 0.2606 0.7876 -1.0592
H 0.6506 2.1976 -0.0564
H -2.3502 0.7549 1.3255
H -1.9120 1.5973 -0.1611
H -1.4438 -2.3401 -0.8900
H -0.2930 -1.4177 0.0491

18
NCCOCC(N)=O conformer 2, 0.048 eV
N 0.9766 1.1740 1.3196
C 0.6667 1.3848 -0.0938
C -0.8271 1.2620 -0.3267
O -1.3710 0.0176 0.0601
C -1.1354 -1.0452 -0.8376
C -0.0732 -2.0439 -0.4002
N 0.5594 -1.7677 0.7555
O 0.1330 -3.0321 -1.0833
H 1.9674 1.2894 1.4853
H 0.5017 1.8636 1.8883
H 1.1959 0.6266 -0.6735
H 0.9816 2.3632 -0.4736
H -1.0477 1.4637 -1.3800
H -1.3511 2.0071 0.2740
H -2.0602 -1.6112 -0.9431
H -0.8550 -0.6805 -1.8291
H 0.4533 -0.8724 1.2152
H 1.2849 -2.3990 1.0427

18
NCCOCC(N)=O conformer 3, 0.050 eV
N 0.9582 -2.4491 0.0943
C 1.2882 -1.4387 1.0923
C 0.1225 -0.4999 1.2623
O -0.0431 0.2164 0.0489
C -1.1932 1.0293 0.0707
C -1.2979 1.8673 -1.1872
N -0.2407 1.7861 -2.0222
O -2.2764 2.5611 -1.3832
H 0.7761 -1.9991 -0.7929
H 1.7349 -3.0795 -0.0462
H 1.4681 -1.9357 2.0458
H 2.1782 -0.8458 0.8521
H 0.3047 0.2029 2.0821
H -0.7846 -1.0724 1.4786
H -2.1026 0.4278 0.1476
H -1.1705 1.7186 0.9210
H 0.5302 1.1874 -1.7956
H -0.2523 2.3232 -2.8683

18
NCCOCC(N)=O conformer 4, 0.075 eV
N 2.0968 -1.8425 -0.8968
C 0.8178 -1.3265 -1.3600
C -0.1343 -0.8842 -0.2696
O 0.4867 0.1703 0.4532
C -0.3353 0.6718 1.4819
C -1.3655 1.6895 1.0109
N -1.1178 2.2175 -0.2102
O -2.3100 1.9956 1.7109
H 1.9588 -2.6921 -0.3651
H 2.5201 -1.1735 -0.2669
H 0.3257 -2.0919 -1.9608
H 1.0104 -0.4790 -2.0196
H -0.3484 -1.7129 0.4150
H -1.0811 -0.5415 -0.7021
H -0.8702 -0.1259 2.0006
H 0.3104 1.1744 2.2012
H -0.2663 1.9836 -0.6857
H -1.6979 2.9673 -0.5371

**CCCSSCCl**

conformer,shape,energy above the lowest (eV)
1,C1-C2-C3-S4 -180°; C2-C3-S4-S5 63°; C3-S4-S5-C6 90°; S4-S5-C6-Cl7 -77°,0.000
2,C1-C2-C3-S4 179°; C2-C3-S4-S5 173°; C3-S4-S5-C6 90°; S4-S5-C6-Cl7 -76°,0.029
3,C1-C2-C3-S4 -66°; C2-C3-S4-S5 -175°; C3-S4-S5-C6 -92°; S4-S5-C6-Cl7 76°,0.042
4,C1-C2-C3-S4 -66°; C2-C3-S4-S5 92°; C3-S4-S5-C6 92°; S4-S5-C6-Cl7 -75°,0.043
5,C1-C2-C3-S4 68°; C2-C3-S4-S5 -171°; C3-S4-S5-C6 -90°; S4-S5-C6-Cl7 76°,0.046

16
CCCSSCCl conformer 1, 0.000 eV
C -1.9170 1.5658 -0.6742
C -0.7916 1.2195 0.2917
C 0.4535 0.7717 -0.4505
S 1.8477 0.3370 0.6322
S 1.1564 -1.2483 1.6964
C 1.6317 -2.6468 0.6816
Cl 0.5896 -2.9166 -0.7465
H -2.8130 1.8697 -0.1356
H -1.6310 2.3826 -1.3371
H -2.1737 0.7066 -1.2940
H -1.1106 0.4177 0.9587
H -0.5469 2.0782 0.9183
H 0.2464 -0.0723 -1.1055
H 0.8581 1.5828 -1.0615
H 2.6447 -2.5160 0.3179
H 1.5556 -3.5315 1.3083

16
CCCSSCCl conformer 2, 0.029 eV
C 0.6716 -1.5200 -2.2020
C 0.1945 -0.1462 -1.7496
C -0.3208 -0.1883 -0.3191
S -0.8412 1.4908 0.1506
S -1.7068 1.2300 1.9669
C -0.3337 1.4346 3.1002
Cl 0.7695 0.0311 3.1947
H 1.0422 -1.4874 -3.2251
H 1.4762 -1.8825 -1.5630
H -0.1409 -2.2453 -2.1619
H -0.5981 0.2104 -2.4096
H 1.0127 0.5732 -1.8192
H 0.4537 -0.5211 0.3683
H -1.1823 -0.8484 -0.2305
H -0.7605 1.5777 4.0894
H 0.2638 2.2914 2.8097

16
CCCSSCCl conformer 3, 0.042 eV
C 1.9641 0.8474 0.9683
C 0.6275 1.5776 0.9681
C -0.5213 0.7380 0.4254
S -0.2359 0.4066 -1.3452
S -1.9343 -0.5497 -1.9081
C -1.5157 -2.2749 -1.6622
Cl -1.5109 -2.8052 0.0448
H 2.7385 1.4586 1.4286
H 2.2869 0.6046 -0.0430
H 1.8932 -0.0861 1.5267
H 0.7034 2.5029 0.3934
H 0.3670 1.8644 1.9886
H -0.5948 -0.2134 0.9478
H -1.4689 1.2659 0.5090
H -2.2708 -2.8594 -2.1812
H -0.5282 -2.4774 -2.0612

16
CCCSSCCl conformer 4, 0.043 eV
C -1.8997 -0.9589 -0.3601
C -1.0480 -0.5343 -1.5459
C 0.3135 0.0211 -1.1583
S 0.2426 1.5926 -0.2377
S 0.2021 1.0328 1.7148
C 1.9391 1.0449 2.1557
Cl 2.8732 -0.3413 1.5230
H -2.8367 -1.3990 -0.6972
H -1.3781 -1.6942 0.2524
H -2.1402 -0.1072 0.2750
H -1.5816 0.2106 -2.1393
H -0.8760 -1.3924 -2.2006
H 0.8996 0.2607 -2.0467
H 0.8885 -0.6823 -0.5592
H 1.9873 1.0014 3.2407
H 2.4142 1.9455 1.7833

**C=C[C@H](OC/C=C/Br)C(C)C**

conformer,shape,energy above the lowest (eV)
1,C1-C2-C3-O4 -120°; C2-C3-O4-C5 70°; C3-O4-C5-C6 70°; O4-C5-C6-C7 -124°; C2-C3-C9-C10 180°,0.000
2,C1-C2-C3-O4 -118°; C2-C3-O4-C5 73°; C3-O4-C5-C6 -178°; O4-C5-C6-C7 2°; C2-C3-C9-C10 179°,0.013
3,C1-C2-C3-O4 -126°; C2-C3-O4-C5 68°; C3-O4-C5-C6 69°; O4-C5-C6-C7 -123°; C2-C3-C9-C10 62°,0.024
4,C1-C2-C3-O4 -117°; C2-C3-O4-C5 74°; C3-O4-C5-C6 -176°; O4-C5-C6-C7 -121°; C2-C3-C9-C10 179°,0.041
5,C1-C2-C3-O4 15°; C2-C3-O4-C5 79°; C3-O4-C5-C6 -174°; O4-C5-C6-C7 1°; C2-C3-C9-C10 -177°,0.042

**C=C[C@H](OC/C=C\Br)C(C)C**

conformer,shape,energy above the lowest (eV)
1,C1-C2-C3-O4 -118°; C2-C3-O4-C5 77°; C3-O4-C5-C6 77°; O4-C5-C6-C7 -124°; C2-C3-C9-C10 179°,0.000
2,C1-C2-C3-O4 -124°; C2-C3-O4-C5 75°; C3-O4-C5-C6 78°; O4-C5-C6-C7 -122°; C2-C3-C9-C10 -66°,0.024
3,C1-C2-C3-O4 -118°; C2-C3-O4-C5 71°; C3-O4-C5-C6 179°; O4-C5-C6-C7 -177°; C2-C3-C9-C10 -59°,0.034
4,C1-C2-C3-O4 9°; C2-C3-O4-C5 82°; C3-O4-C5-C6 76°; O4-C5-C6-C7 -117°; C2-C3-C9-C10 -169°,0.035
5,C1-C2-C3-O4 10°; C2-C3-O4-C5 80°; C3-O4-C5-C6 -175°; O4-C5-C6-C7 137°; C2-C3-C9-C10 -170°,0.057

**CN(C)c1cccc(CS[C@H]2CCc3ocnc32)c1**

conformer,shape,energy above the lowest (eV)
1,C1-N2-C4-C5 -19°; C7-C8-C9-S10 -74°; C8-C9-S10-C11 -57°; C9-S10-C11-C12 -178°,0.000
2,C1-N2-C4-C5 161°; C7-C8-C9-S10 64°; C8-C9-S10-C11 66°; C9-S10-C11-C12 -78°,0.016
3,C1-N2-C4-C5 163°; C7-C8-C9-S10 -135°; C8-C9-S10-C11 64°; C9-S10-C11-C12 -85°,0.020
4,C1-N2-C4-C5 160°; C7-C8-C9-S10 -74°; C8-C9-S10-C11 -57°; C9-S10-C11-C12 179°,0.030
5,C1-N2-C4-C5 -18°; C7-C8-C9-S10 109°; C8-C9-S10-C11 -60°; C9-S10-C11-C12 -178°,0.036